**Geometry (computed, gas phase, Å, at the energy minimum)**

O=C(Nc1nnc(OCNO)[nH]1)N[C@@H]1CC[C@H]2CCC[C@@H]2C1, C13H22N6O3

Rotational constants (GHz): 0.924, 0.075, 0.072

44
O=C(Nc1nnc(OCNO)[nH]1)N[C@@H]1CC[C@H]2CCC[C@@H]2C1
O 1.013 0.363 -0.810
C 0.296 -0.611 -0.990
N 0.587 -1.575 -1.932
C 1.673 -1.520 -2.785
N 1.912 -2.401 -3.708
N 3.097 -1.993 -4.342
C 3.470 -0.901 -3.747
O 4.539 -0.152 -4.004
C 5.308 -0.622 -5.132
N 6.405 0.246 -5.368
O 5.905 1.539 -5.723
N 2.617 -0.543 -2.747
N -0.857 -0.827 -0.302
C -1.207 0.009 0.837
C -0.406 -0.366 2.085
C -0.799 0.486 3.292
C -2.294 0.378 3.521
C -2.933 1.242 4.603
C -4.433 1.293 4.218
C -4.519 0.756 2.768
C -3.077 0.784 2.276
C -2.712 -0.073 1.079
H -0.059 -2.319 -2.131
H 5.693 -1.615 -4.904
H 4.664 -0.661 -6.005
H 6.905 0.398 -4.499
H 6.319 1.694 -6.574
H 2.604 0.252 -2.128
H -1.279 -1.739 -0.349
H -0.949 1.031 0.554
H 0.656 -0.265 1.862
H -0.595 -1.421 2.311
H -0.536 1.533 3.106
H -0.238 0.168 4.173
H -2.538 -0.674 3.725
H -2.769 0.856 5.608
H -2.496 2.243 4.563
H -5.035 0.687 4.893
H -4.815 2.311 4.282
H -5.196 1.336 2.143
H -4.876 -0.277 2.766
H -2.806 1.824 2.050
H -3.245 0.240 0.179
H -2.993 -1.114 1.283

O=C(Nc1nnc(OCNO)[nH]1)N[C@@H]1CC[C@H]2CCC[C@H]2C1, C13H22N6O3

Rotational constants (GHz): 0.811, 0.086, 0.081

44
O=C(Nc1nnc(OCNO)[nH]1)N[C@@H]1CC[C@H]2CCC[C@H]2C1
O -0.805 0.471 -0.689
C 0.269 1.056 -0.667
N 0.791 1.678 -1.782
C 0.160 1.721 -3.010
N 0.633 2.346 -4.045
N -0.293 2.141 -5.080
C -1.248 1.413 -4.582
O -2.347 0.970 -5.184
C -2.481 1.410 -6.556
N -1.514 0.897 -7.460
O -1.562 -0.533 -7.425
N -1.022 1.104 -3.275
N 1.035 1.174 0.452
C 0.706 0.410 1.647
C 1.298 1.086 2.873
C 0.905 0.322 4.132
C 1.383 -1.129 4.094
C 0.719 -1.976 5.179
C -0.673 -2.317 4.610
C -0.543 -2.186 3.074
C 0.933 -1.836 2.809
C 1.190 -1.034 1.538
H 1.626 2.234 -1.723
H -3.471 1.070 -6.838
H -2.402 2.496 -6.581
H -0.590 1.147 -7.124
H -1.686 -0.761 -8.348
H -1.572 0.590 -2.606
H 1.996 1.452 0.339
H -0.381 0.427 1.720
H 0.956 2.121 2.923
H 2.391 1.106 2.782
H -0.184 0.348 4.233
H 1.310 0.814 5.017
H 2.473 -1.139 4.180
H 0.667 -1.465 6.140
H 1.296 -2.891 5.324
H -0.989 -3.314 4.909
H -1.423 -1.624 4.989
H -1.199 -1.401 2.698
H -0.824 -3.101 2.554
H 1.492 -2.774 2.740
H 2.267 -1.010 1.338
H 0.712 -1.510 0.680